Bonds broken and formed, computed (gas phase, 298.15 K, bond dissociation enthalpies in kJ/mol, ±2 kJ/mol)

CCCSSCCC#N + hydrogen peroxide, OO → water, O + CC(O)CSSCCC#N
Broken: H-C in CCCSSCCC#N 405.6, O-O in hydrogen peroxide, OO 209.5
Formed: H-O in water, O 496.4, C-O in CC(O)CSSCCC#N 393.5
ΔH = 615.1 - 889.9 = -274.8 kJ/mol

CCSSC + hydrogen peroxide, OO → methanol, CO + CSSCO
Broken: C-C in CCSSC 353.3, O-O in hydrogen peroxide, OO 209.5
Formed: C-O in methanol, CO 384.1, C-O in CSSCO 374.3
ΔH = 562.8 - 758.4 = -195.6 kJ/mol